**Bonds broken and formed (calculated, isolated molecules, 298.15 K, bond dissociation enthalpies in kJ/mol, ±2 kJ/mol)**

C#CC1CCC(Br)C(C)C1 + hydrogen bromide, Br → bromomethane, CBr + C#CC1CCC(Br)CC1: ΔH 29.6 kJ/mol
  broken: C-C in C#CC1CCC(Br)C(C)C1 362.3, Br-H in hydrogen bromide, Br 364.7
  formed: C-Br in bromomethane, CBr 293.5, C-H in C#CC1CCC(Br)CC1 403.9